# Reaction enthalpies from bond strengths, computed (isolated molecules, 298.15 K, bond dissociation enthalpies in kJ/mol, from a machine-learned potential, ±2 kJ/mol)

CN(C)c1ccc(O)s1 + Br → CN(C)c1ccc(Br)s1 + O: ΔH -24 kJ/mol
  broken: C-O in CN(C)c1ccc(O)s1 458, Br-H in Br 365
  formed: C-Br in CN(C)c1ccc(Br)s1 351, O-H in O 496